Acidities of CS(=O)(=O)CC(=S)c1ccc([N+](=O)[O-])cc1 (calculated, gas phase, 298.15 K, ±0.6 kcal/mol)

ion formed: atom | deprotonation enthalpy (kcal/mol)
CS(=O)(=O)[CH-]C(=S)c1ccc([N+](=O)[O-])cc1: C | 318.0
[CH2-]S(=O)(=O)CC(=S)c1ccc([N+](=O)[O-])cc1: C | 349.3